Calculated enthalpies of isomers of C15H12ClF (isolated molecules, 298.15 K, from a machine-learned potential, ±1.1 kJ/mol)

isomer,enthalpy above the lowest of these (kJ/mol)
C/C(=C\c1ccc(Cl)cc1)c1ccc(F)cc1,2
C/C(=C/c1ccc(Cl)cc1)c1ccc(F)cc1,0